Electron affinities of radicals, computed (gas phase, 298.15 K, machine-learned potential, ±1.7 kJ/mol)

radical            anion               electron affinity (kJ/mol)
[O]N1CC1           [O-]N1CC1           108
[S]N1CC1           [S-]N1CC1           167
[S]C1CN1Br         [S-]C1CN1Br         256
[O]CN1CC1C(F)(F)F  [O-]CN1CC1C(F)(F)F  260
[O]B(O)N1CC1       [O-]B(O)N1CC1       295